**Bonds broken and formed (computed, isolated molecules, 298.15 K, bond dissociation enthalpies in kJ/mol, machine-learned potential, ±3 kJ/mol)**

ClC1CCN(c2ccccc2)CC1 + chlorine, ClCl -> ClC1CCN(c2ccccc2)CC1Cl + hydrogen chloride, Cl; broken C-H in ClC1CCN(c2ccccc2)CC1 417.8, Cl-Cl in chlorine, ClCl 242.0; formed C-Cl in ClC1CCN(c2ccccc2)CC1Cl 348.7, H-Cl in hydrogen chloride, Cl 431.1; ΔH 659.8 - 779.8 = -120.0 kJ/mol